Calculated bond dissociation enthalpy by substituent (isolated molecules, 298.15 K, ±3 kJ/mol):

substituent: molecule | product | bond dissociation enthalpy (kJ/mol)
- hydroxy: COC(=O)C(O)NC(=O)c1ccccc1 | COC(=O)C(O)N[C]=O + [c]1ccccc1 | 424.0
- methyl: COC(=O)C(C)NC(=O)c1ccccc1 | COC(=O)C(C)N[C]=O + [c]1ccccc1 | 425.8
- vinyl: C=CC(NC(=O)c1ccccc1)C(=O)OC | C=CC(N[C]=O)C(=O)OC + [c]1ccccc1 | 425.8
- tert-butyl: COC(=O)C(NC(=O)c1ccccc1)C(C)(C)C | COC(=O)C(N[C]=O)C(C)(C)C + [c]1ccccc1 | 426.0
- methoxy: COC(=O)C(NC(=O)c1ccccc1)OC | COC(=O)C(N[C]=O)OC + [c]1ccccc1 | 426.2
- cyclopropyl: COC(=O)C(NC(=O)c1ccccc1)C1CC1 | COC(=O)C(N[C]=O)C1CC1 + [c]1ccccc1 | 426.2
- ethyl: CCC(NC(=O)c1ccccc1)C(=O)OC | CCC(N[C]=O)C(=O)OC + [c]1ccccc1 | 426.5
- amino: COC(=O)C(N)NC(=O)c1ccccc1 | COC(=O)C(N)N[C]=O + [c]1ccccc1 | 426.7
- H: COC(=O)CNC(=O)c1ccccc1 | COC(=O)CN[C]=O + [c]1ccccc1 | 426.7
- isopropyl: COC(=O)C(NC(=O)c1ccccc1)C(C)C | COC(=O)C(N[C]=O)C(C)C + [c]1ccccc1 | 426.8
- aminomethyl: COC(=O)C(CN)NC(=O)c1ccccc1 | COC(=O)C(CN)N[C]=O + [c]1ccccc1 | 426.8
- acetoxy: COC(=O)C(NC(=O)c1ccccc1)OC(C)=O | COC(=O)C(N[C]=O)OC(C)=O + [c]1ccccc1 | 427.5
- methylthio: COC(=O)C(NC(=O)c1ccccc1)SC | COC(=O)C(N[C]=O)SC + [c]1ccccc1 | 427.9
- hydroxymethyl: COC(=O)C(CO)NC(=O)c1ccccc1 | COC(=O)C(CO)N[C]=O + [c]1ccccc1 | 428.5
- ethynyl: C#CC(NC(=O)c1ccccc1)C(=O)OC | C#CC(N[C]=O)C(=O)OC + [c]1ccccc1 | 428.6
- fluoro: COC(=O)C(F)NC(=O)c1ccccc1 | COC(=O)C(F)N[C]=O + [c]1ccccc1 | 429.8
- acetamido: COC(=O)C(NC(C)=O)NC(=O)c1ccccc1 | COC(=O)C(N[C]=O)NC(C)=O + [c]1ccccc1 | 430.6
- dimethylamino: COC(=O)C(NC(=O)c1ccccc1)N(C)C | COC(=O)C(N[C]=O)N(C)C + [c]1ccccc1 | 430.6
- chloro: COC(=O)C(Cl)NC(=O)c1ccccc1 | COC(=O)C(Cl)N[C]=O + [c]1ccccc1 | 430.8
- trifluoromethyl: COC(=O)C(NC(=O)c1ccccc1)C(F)(F)F | COC(=O)C(N[C]=O)C(F)(F)F + [c]1ccccc1 | 431.4
- formyl: COC(=O)C(C=O)NC(=O)c1ccccc1 | COC(=O)C(C=O)N[C]=O + [c]1ccccc1 | 431.6
- mercapto: COC(=O)C(S)NC(=O)c1ccccc1 | COC(=O)C(S)N[C]=O + [c]1ccccc1 | 431.9
- cyano: COC(=O)C(C#N)NC(=O)c1ccccc1 | COC(=O)C(C#N)N[C]=O + [c]1ccccc1 | 432.3
- methoxycarbonyl: COC(=O)C(NC(=O)c1ccccc1)C(=O)OC | COC(=O)C(N[C]=O)C(=O)OC + [c]1ccccc1 | 432.4
- carbamoyl: COC(=O)C(NC(=O)c1ccccc1)C(N)=O | COC(=O)C(N[C]=O)C(N)=O + [c]1ccccc1 | 432.7
- bromo: COC(=O)C(Br)NC(=O)c1ccccc1 | COC(=O)C(Br)N[C]=O + [c]1ccccc1 | 432.8
- acetyl: COC(=O)C(NC(=O)c1ccccc1)C(C)=O | COC(=O)C(N[C]=O)C(C)=O + [c]1ccccc1 | 433.7
- methylsulfonyl: COC(=O)C(NC(=O)c1ccccc1)S(C)(=O)=O | COC(=O)C(N[C]=O)S(C)(=O)=O + [c]1ccccc1 | 435.9
- nitro: COC(=O)C(NC(=O)c1ccccc1)[N+](=O)[O-] | COC(=O)C(N[C]=O)[N+](=O)[O-] + [c]1ccccc1 | 437.3
- carboxy: COC(=O)C(NC(=O)c1ccccc1)C(=O)O | COC(=O)C(N[C]=O)C(=O)O + [c]1ccccc1 | 440.5